Calculated forces (kJ/mol/Å, ±0.9) and positions (Å), a distorted molecule. Atoms in the order of the SMILES, hydrogens last

CCCSSCC#N

Energy above the relaxed shape: 67.7 kJ/mol

atom,Fx (kJ/mol/Å),Fy (kJ/mol/Å),Fz (kJ/mol/Å),x (Å),y (Å),z (Å)
C1,18.8,189.3,-112.4,-1.186,0.153,-2.359
C2,187.8,-422.3,125.0,-1.384,0.495,-0.914
C3,71.9,79.7,6.2,-0.064,0.999,-0.341
S4,-43.2,-59.4,41.6,-0.086,1.396,1.431
S5,23.3,91.8,-57.6,-0.387,-0.479,2.315
C6,-15.8,-211.6,76.8,1.333,-0.971,2.513
C7,-165.7,-1.2,162.1,2.087,-1.222,1.306
N8,139.0,-48.9,-234.0,2.576,-1.512,0.325
H9,94.0,-35.7,41.5,-0.440,-0.561,-2.619
H10,-175.1,-64.6,-55.7,-2.048,-0.256,-2.774
H11,12.2,-53.3,46.2,-1.008,1.069,-2.974
H12,23.4,239.0,-85.4,-1.603,-0.566,-0.377
H13,-83.9,94.6,27.1,-2.203,1.128,-0.742
H14,-110.8,-13.6,-29.0,0.864,0.398,-0.482
H15,-23.9,-22.6,25.7,0.203,1.971,-0.805
H16,2.4,114.6,-92.0,1.325,-1.915,3.162
H17,45.7,124.2,113.8,1.887,-0.249,3.025

Bond to hydrogen, length, relaxed length, force on H away from its neighbour:
C1–H9 1.065 1.089 79.7
C1–H10 1.040 1.089 192.7
C1–H11 1.118 1.090 -67.2
C2–H12 1.209 1.091 -251.9
C2–H13 1.049 1.092 127.0
C3–H14 1.115 1.089 -81.3
C3–H15 1.110 1.093 -36.3
C6–H16 1.146 1.090 -146.6
C6–H17 1.044 1.088 165.9